Geometry and vibrations, computed (gas phase, Å, at the energy minimum)

O=[N+]([O-])c1ccc(/C=C/C=C/C=C/Br)cc1, C12H10BrNO2

26
O=[N+]([O-])c1ccc(/C=C/C=C/C=C/Br)cc1
O 4.261 -1.449 3.970
N 3.440 -2.276 3.600
O 3.405 -3.439 3.975
C 2.424 -1.841 2.637
C 2.428 -0.521 2.206
C 1.469 -0.115 1.295
C 0.507 -1.014 0.810
C -0.521 -0.634 -0.154
C -0.672 0.573 -0.733
C -1.715 0.862 -1.684
C -1.869 2.064 -2.278
C -2.913 2.345 -3.236
C -3.046 3.543 -3.816
Br -4.395 3.917 -5.064
C 0.537 -2.335 1.273
C 1.491 -2.759 2.185
H 3.173 0.160 2.585
H 1.470 0.912 0.961
H -1.222 -1.418 -0.423
H 0.009 1.384 -0.498
H -2.404 0.060 -1.928
H -1.181 2.868 -2.037
H -3.604 1.548 -3.484
H -2.395 4.380 -3.616
H -0.199 -3.039 0.908
H 1.522 -3.775 2.545

Vibrational wavenumbers, cm⁻¹: 17, 31, 37, 56, 77, 100, 146, 163, 168, 221, 248, 279, 328, 348, 371, 416, 420, 476, 509, 528, 571, 642, 679, 696, 759, 769, 779, 837, 840, 844, 875, 879, 900, 936, 971, 986, 994, 1020, 1031, 1123, 1134, 1156, 1164, 1199, 1204, 1242, 1261, 1304, 1324, 1325, 1334, 1345, 1371, 1384, 1444, 1534, 1580, 1610, 1641, 1647, 1665, 1674, 3146, 3147, 3151, 3162, 3174, 3188, 3204, 3212, 3235, 3236
Zero-point energy: 5.236 eV
Entropy at 298.15 K (vibrations below 60 cm^-1 counted as 60): 531.8 J/(mol K)
Rotational constants (GHz): 2.917, 0.067, 0.066

O=[N+]([O-])c1ccc(/C=C/C=C\C=C/Br)cc1, C12H10BrNO2

26
O=[N+]([O-])c1ccc(/C=C/C=C\C=C/Br)cc1
O 4.677 -3.088 -1.029
N 4.714 -1.885 -1.243
O 5.690 -1.281 -1.666
C 3.501 -1.109 -0.973
C 3.509 0.255 -1.210
C 2.354 0.976 -0.951
C 1.199 0.354 -0.461
C 0.018 1.175 -0.209
C -1.172 0.751 0.260
C -2.275 1.657 0.471
C -3.505 1.336 0.935
C -3.943 0.011 1.307
C -5.158 -0.312 1.769
Br -6.551 0.925 2.024
C 1.233 -1.030 -0.234
C 2.377 -1.765 -0.487
H 4.402 0.728 -1.586
H 2.342 2.043 -1.129
H 0.131 2.232 -0.429
H -1.317 -0.297 0.488
H -2.086 2.697 0.231
H -4.232 2.129 1.042
H -3.249 -0.816 1.216
H -5.438 -1.317 2.035
H 0.360 -1.541 0.144
H 2.416 -2.829 -0.316

Vibrational wavenumbers, cm⁻¹: 14, 29, 36, 56, 64, 105, 141, 144, 160, 250, 277, 292, 355, 370, 416, 452, 466, 514, 528, 541, 638, 655, 671, 693, 719, 721, 763, 812, 843, 844, 858, 880, 892, 934, 970, 987, 995, 1013, 1023, 1031, 1123, 1134, 1149, 1202, 1218, 1236, 1272, 1296, 1324, 1340, 1352, 1354, 1384, 1435, 1458, 1534, 1580, 1596, 1642, 1646, 1659, 1670, 3148, 3159, 3169, 3182, 3189, 3192, 3203, 3234, 3235, 3236
Zero-point energy: 5.251 eV
Entropy at 298.15 K (vibrations below 60 cm^-1 counted as 60): 529.6 J/(mol K)
Rotational constants (GHz): 1.889, 0.081, 0.078